Conformers (computed, isolated molecules, atoms numbered as in the SMILES, hydrogens last, machine-learned potential, ±0.4 kJ/mol)

**O=C(O)[C@@H]1CC[C@H]2CSCO[C@@H]21**

{"conformer": "1", "shape": "O1-C2-O3-H13 3°; O1-C2-C4-C5 32°; C6 on C7 equatorial; C4 on C12 equatorial", "energy_above_the_lowest_kj_per_mol": 0.0}
{"conformer": "2", "shape": "O1-C2-O3-H13 174°; O1-C2-C4-C5 -30°; C6 on C7 equatorial; C4 on C12 equatorial; hydrogen bond O3-H···O11 1.77 Å", "energy_above_the_lowest_kj_per_mol": 2.9}
{"conformer": "3", "shape": "O1-C2-O3-H13 3°; O1-C2-C4-C5 43°", "energy_above_the_lowest_kj_per_mol": 16.4}
{"conformer": "4", "shape": "O1-C2-O3-H13 170°; O1-C2-C4-C5 -20°; hydrogen bond O3-H···O11 1.78 Å", "energy_above_the_lowest_kj_per_mol": 20.6}

**O=C(O)[C@@H]1CC[C@H]2CSCO[C@H]21**

{"conformer": "1", "shape": "O1-C2-O3-H13 -1°; O1-C2-C4-C5 102°; C6 on C7 axial; C4 on C12 equatorial", "energy_above_the_lowest_kj_per_mol": 0.0}
{"conformer": "2", "shape": "O1-C2-O3-H13 0°; O1-C2-C4-C5 -107°; C6 on C7 axial; C4 on C12 equatorial", "energy_above_the_lowest_kj_per_mol": 5.2}
{"conformer": "3", "shape": "O1-C2-O3-H13 0°; O1-C2-C4-C5 101°", "energy_above_the_lowest_kj_per_mol": 10.5}
{"conformer": "4", "shape": "O1-C2-O3-H13 1°; O1-C2-C4-C5 10°", "energy_above_the_lowest_kj_per_mol": 12.9}

**O=C(O)[C@@H]1CC[C@@H]2OCNCC[C@@H]2O1**

{"conformer": "1", "shape": "O1-C2-O3-H15 180°; O1-C2-C4-C5 -54°; hydrogen bond O3-H···O14 1.90 Å", "energy_above_the_lowest_kj_per_mol": 0.0}
{"conformer": "2", "shape": "O1-C2-O3-H15 -180°; O1-C2-C4-C5 -60°; C2 on C4 equatorial; O8 on C7 axial; C12 on C13 equatorial; hydrogen bond O3-H···O14 1.89 Å", "energy_above_the_lowest_kj_per_mol": 0.7}
{"conformer": "3", "shape": "O1-C2-O3-H15 179°; O1-C2-C4-C5 -60°; hydrogen bond O3-H···O14 1.86 Å", "energy_above_the_lowest_kj_per_mol": 2.8}
{"conformer": "4", "shape": "O1-C2-O3-H15 -180°; O1-C2-C4-C5 -60°; C2 on C4 equatorial; O8 on C7 axial; C12 on C13 equatorial; hydrogen bond O3-H···O14 1.88 Å", "energy_above_the_lowest_kj_per_mol": 6.5}
{"conformer": "5", "shape": "O1-C2-O3-H15 -1°; O1-C2-C4-C5 106°; C2 on C4 equatorial; O8 on C7 axial; C12 on C13 equatorial", "energy_above_the_lowest_kj_per_mol": 7.8}

**O=C(O)[C@@H]1CC[C@@H]2OCNCC[C@H]2O1**

{"conformer": "1", "shape": "O1-C2-O3-H15 178°; O1-C2-C4-C5 -29°; C2 on C4 axial; O8 on C7 equatorial; C12 on C13 equatorial; hydrogen bond O3-H···O14 2.02 Å", "energy_above_the_lowest_kj_per_mol": 0.0}
{"conformer": "2", "shape": "O1-C2-O3-H15 1°; O1-C2-C4-C5 129°; C2 on C4 axial; O8 on C7 equatorial; C12 on C13 equatorial", "energy_above_the_lowest_kj_per_mol": 1.5}
{"conformer": "3", "shape": "O1-C2-O3-H15 -179°; O1-C2-C4-C5 -46°; hydrogen bond O3-H···O14 1.91 Å", "energy_above_the_lowest_kj_per_mol": 4.7}
{"conformer": "4", "shape": "O1-C2-O3-H15 -179°; O1-C2-C4-C5 -62°; hydrogen bond O3-H···O14 1.88 Å", "energy_above_the_lowest_kj_per_mol": 5.0}
{"conformer": "5", "shape": "O1-C2-O3-H15 -1°; O1-C2-C4-C5 107°", "energy_above_the_lowest_kj_per_mol": 7.3}

**O=C(O)[C@@H]1CC[C@H]2OCNCC[C@H]2O1**

{"conformer": "1", "shape": "O1-C2-O3-H15 1°; O1-C2-C4-C5 120°; C2 on C4 axial; O8 on C7 axial; C12 on C13 equatorial", "energy_above_the_lowest_kj_per_mol": 0.0}
{"conformer": "2", "shape": "O1-C2-O3-H15 178°; O1-C2-C4-C5 -27°; C2 on C4 axial; O8 on C7 axial; C12 on C13 equatorial; hydrogen bond O3-H···O14 2.01 Å", "energy_above_the_lowest_kj_per_mol": 0.1}
{"conformer": "3", "shape": "O1-C2-O3-H15 -1°; O1-C2-C4-C5 -31°; C2 on C4 axial; O8 on C7 axial; C12 on C13 equatorial", "energy_above_the_lowest_kj_per_mol": 2.6}
{"conformer": "4", "shape": "O1-C2-O3-H15 -1°; O1-C2-C4-C5 -26°; C2 on C4 axial; O8 on C7 axial; C12 on C13 equatorial", "energy_above_the_lowest_kj_per_mol": 2.8}

**O=C(O)[C@@H]1CCC[C@@H](B(O)O)[C@@H]2CC[C@@H]21**

{"conformer": "1", "shape": "O1-C2-O3-H16 1°; O1-C2-C4-C5 18°; C7-C8-B9-O10 -42°; C8-B9-O10-H25 -178°; C8-B9-O11-H26 -3°", "energy_above_the_lowest_kj_per_mol": 0.0}
{"conformer": "2", "shape": "O1-C2-O3-H16 0°; O1-C2-C4-C5 118°; C7-C8-B9-O10 67°; C8-B9-O10-H25 -179°; C8-B9-O11-H26 -3°", "energy_above_the_lowest_kj_per_mol": 1.9}
{"conformer": "3", "shape": "O1-C2-O3-H16 1°; O1-C2-C4-C5 21°; C7-C8-B9-O10 134°; C8-B9-O10-H25 0°; C8-B9-O11-H26 -179°", "energy_above_the_lowest_kj_per_mol": 3.7}
{"conformer": "4", "shape": "O1-C2-O3-H16 0°; O1-C2-C4-C5 -144°; C7-C8-B9-O10 147°; C8-B9-O10-H25 178°; C8-B9-O11-H26 -178°", "energy_above_the_lowest_kj_per_mol": 15.5}
{"conformer": "5", "shape": "O1-C2-O3-H16 0°; O1-C2-C4-C5 123°; C7-C8-B9-O10 -148°; C8-B9-O10-H25 -177°; C8-B9-O11-H26 178°", "energy_above_the_lowest_kj_per_mol": 16.4}